Computed positions (Å) and forces (eV/Å, ±0.009), distorted molecules. Atoms in the order of the SMILES, hydrogens last

NC/C=C/[C@@H](O)CCl

Energy above the relaxed shape: 4.237 eV

18
positions, forces
N 1.937 1.041 -1.467 4.523 1.982 -4.210
C 2.401 0.107 -0.473 -11.362 10.551 4.872
C 0.915 -0.333 0.177 6.792 -1.924 -0.215
C -0.204 0.059 -0.292 -2.320 -2.371 3.259
C -1.496 -0.449 0.248 4.228 -6.261 -1.771
O -0.988 -1.595 1.216 -5.718 -0.141 -0.392
C -2.216 0.505 0.928 -2.013 4.442 3.322
Cl -3.749 -0.183 1.404 -1.441 -0.358 0.528
H 2.902 1.645 -1.821 -3.374 -1.883 1.148
H 1.738 0.537 -2.378 0.109 0.555 1.393
H 2.778 0.738 0.334 0.514 -0.378 -0.040
H 2.903 -0.599 -0.654 7.065 -9.936 -2.961
H 1.113 -1.177 0.829 -0.824 0.422 0.488
H -0.297 0.642 -1.056 -0.230 3.847 -4.293
H -2.042 -0.927 -0.671 0.496 0.733 1.945
H -1.940 -2.054 1.527 3.751 1.798 -1.116
H -1.789 0.978 1.923 -0.284 -1.161 -2.332
H -2.455 1.308 0.218 0.087 0.083 0.374

CC(=O)OCO/C=C\N

Energy above the relaxed shape: 1.269 eV

18
positions, forces
C -1.011 2.382 -0.038 2.239 -1.581 2.271
C -0.985 1.040 0.725 0.580 -0.161 1.613
O -0.615 0.802 1.873 -0.429 1.092 -1.611
O -1.394 0.046 -0.068 -0.461 -0.034 -0.749
C -1.279 -1.263 0.452 -1.401 -1.014 -1.241
O 0.029 -1.685 0.458 -1.098 0.080 3.062
C 0.606 -1.771 -0.715 2.743 0.784 -2.884
C 1.658 -0.951 -0.995 -1.924 -2.521 -0.260
N 1.993 0.005 -0.139 6.647 4.302 -1.728
H -0.855 3.126 0.762 -0.342 0.011 -0.763
H -1.934 2.415 -0.552 -0.532 0.480 -0.804
H -0.068 2.292 -0.639 -1.159 0.442 0.020
H -1.683 -1.336 1.443 0.141 0.177 0.543
H -1.931 -1.899 -0.235 0.949 0.805 0.627
H 0.278 -2.521 -1.377 -0.347 -0.748 -0.757
H 2.260 -1.031 -1.864 0.056 -0.236 -0.719
H 3.126 0.378 -0.207 -4.599 -1.563 0.371
H 1.700 -0.036 0.763 -1.062 -0.314 3.010

c1coc(C[SiH2]c2ccncc2)c1

Energy above the relaxed shape: 7.868 eV

24
positions, forces
C -2.840 1.355 -0.590 3.599 -6.688 0.009
C -2.562 0.560 -1.742 -0.694 3.497 7.978
O -2.012 -0.471 -1.220 2.982 -7.671 -3.327
C -1.790 -0.710 0.129 -3.340 5.099 -2.694
C -1.264 -1.929 0.606 6.224 3.248 0.451
Si 0.723 -2.109 -0.098 -6.093 3.918 -4.097
C 1.498 -0.444 0.004 -9.829 0.159 -6.182
C 0.877 0.752 -0.519 4.479 2.819 0.019
C 1.838 2.095 -0.386 -9.132 -4.864 -3.673
N 2.805 2.156 0.318 7.426 -0.215 6.315
C 3.203 1.032 1.084 -6.910 -1.343 -7.372
C 2.530 -0.265 0.645 13.194 3.270 11.586
C -2.287 0.479 0.580 -1.065 1.004 -5.112
H -3.274 2.231 -0.587 -2.074 4.311 0.513
H -2.920 0.602 -2.679 -0.571 -0.173 -3.184
H -1.772 -2.757 0.658 -3.094 -4.504 -0.950
H -1.070 -1.775 1.652 0.259 0.499 0.770
H 1.237 -2.949 0.678 3.149 -4.527 3.916
H 0.437 -2.541 -1.497 0.542 -0.055 0.248
H 0.145 0.977 -1.274 -0.691 -0.892 0.175
H 1.368 2.912 -0.897 0.339 0.666 -0.296
H 4.023 0.960 1.622 3.641 0.392 2.476
H 3.147 -0.964 1.472 -2.106 0.389 -2.774
H -2.324 0.793 1.496 -0.236 1.663 5.206

Clc1cnn[nH]1

Energy above the relaxed shape: 1.285 eV

8
positions, forces
Cl 1.986 0.522 0.958 4.188 1.881 2.264
C 0.621 0.250 0.233 -4.043 0.211 -1.926
C -0.621 0.839 -0.064 2.175 7.730 2.202
N -1.488 0.057 -0.553 -0.364 -4.225 -0.266
N -0.881 -1.140 -0.520 -1.136 -1.353 -2.032
N 0.401 -0.970 -0.188 -0.656 -4.699 0.736
H -0.932 1.960 0.077 1.071 -2.288 -0.182
H 0.931 -1.896 0.066 -1.233 2.744 -0.795

Clc1ccc(COCCc2ccccc2)cc1

Energy above the relaxed shape: 7.419 eV

32
positions, forces
Cl -4.601 -2.063 0.846 1.525 0.667 -0.170
C -2.846 -1.817 0.258 -5.296 -13.155 2.505
C -2.391 -0.721 -0.080 1.515 5.877 -1.436
C -1.240 -0.844 -0.771 5.959 7.077 -0.878
C -0.390 -1.902 -0.901 1.342 1.421 -0.605
C 1.011 -1.849 -1.497 -3.698 6.518 -3.931
O 1.770 -0.596 -1.179 -1.764 -2.247 -0.193
C 2.158 -0.649 0.224 -0.277 -0.470 -1.700
C 2.585 0.748 0.489 -1.407 1.926 4.566
C 1.280 1.759 0.573 9.959 -3.237 -8.165
C 0.614 1.554 1.592 -10.599 7.887 -4.626
C -0.594 2.472 1.483 -1.097 -1.146 4.797
C -0.953 3.240 0.440 0.009 -0.402 -0.552
C -0.121 3.161 -0.667 1.023 0.235 -1.647
C 1.085 2.454 -0.646 -5.125 1.149 4.177
C -0.880 -3.077 -0.501 -3.253 -5.912 1.161
C -2.228 -3.206 0.019 2.194 5.842 -0.605
H -2.864 0.184 0.193 -0.197 0.895 -0.227
H -0.580 0.385 -0.893 -2.097 -3.849 -0.132
H 1.569 -2.606 -1.290 3.266 -4.886 1.722
H 0.800 -1.910 -2.676 0.911 0.585 2.371
H 3.032 -1.319 0.221 -0.354 -0.124 0.674
H 1.285 -1.029 0.840 1.160 0.536 -0.408
H 3.311 1.119 -0.198 0.641 0.010 -0.366
H 2.964 0.793 1.637 -0.207 -0.146 -2.674
H 0.733 1.258 2.428 2.216 -4.744 10.149
H -1.299 2.648 2.404 1.506 -0.866 -1.454
H -1.879 3.811 0.450 0.360 -0.046 -0.028
H -0.437 3.658 -1.566 0.127 0.268 -0.348
H 1.663 2.456 -1.457 2.512 -0.432 -2.694
H -0.367 -4.083 -0.695 -0.360 1.652 0.395
H -2.728 -4.094 0.262 -0.493 -0.883 0.322

NCC(=O)SCC(F)(F)F

Energy above the relaxed shape: 1.330 eV

16
positions, forces
N 1.267 3.036 -0.493 -4.132 3.731 1.088
C 1.402 1.844 0.122 3.094 -6.712 -0.791
C 0.395 0.667 -0.357 3.767 1.039 2.253
O -0.637 0.897 -0.826 -3.628 0.856 -1.881
S 0.984 -0.962 0.019 -0.826 -0.684 0.019
C -0.572 -1.852 -0.377 -0.382 0.382 -0.408
C -1.487 -2.206 0.790 4.764 3.147 1.531
F -2.491 -2.860 0.397 -2.325 -0.740 0.050
F -1.779 -0.966 1.445 -0.478 -2.638 -0.911
F -0.755 -2.938 1.691 -1.255 0.403 -0.350
H 0.247 3.293 -0.210 2.183 0.334 -0.926
H 1.210 2.979 -1.487 0.231 -0.312 -0.667
H 1.353 1.740 1.218 0.136 0.848 -0.350
H 2.451 1.380 -0.234 -1.865 0.791 1.205
H -0.266 -2.776 -0.852 -0.115 -0.142 -0.142
H -1.212 -1.247 -1.061 0.832 -0.302 0.278